Conformers (computed, isolated molecules, atoms numbered as in the SMILES, hydrogens last, machine-learned potential, ±0.1 kcal/mol)

O=C1[C@@H](B(O)O)CC[C@@H]1[C@@H]1CO1:

conformer: shape | relative energy (kcal/mol)
- 1: C2-C3-B4-O5 151°; C3-B4-O5-H14 179°; C3-B4-O6-H15 4°; C8-C9-C10-C11 150°; hydrogen bond O6-H···O1 1.99 Å | 0.00
- 2: C2-C3-B4-O5 142°; C3-B4-O5-H14 178°; C3-B4-O6-H15 5°; C8-C9-C10-C11 42°; hydrogen bond O6-H···O1 2.08 Å | 0.99
- 3: C2-C3-B4-O5 -28°; C3-B4-O5-H14 4°; C3-B4-O6-H15 179°; C8-C9-C10-C11 -114°; hydrogen bond O5-H···O1 1.97 Å | 2.62
- 4: C2-C3-B4-O5 -30°; C3-B4-O5-H14 5°; C3-B4-O6-H15 -1°; C8-C9-C10-C11 150°; hydrogen bond O5-H···O1 1.99 Å | 2.83

O=C1[C@@H](B(O)O)CC[C@@H]1[C@H]1CO1:

- 1: C2-C3-B4-O5 152°; C3-B4-O5-H14 179°; C3-B4-O6-H15 5°; C8-C9-C10-C11 -21°; hydrogen bond O6-H···O1 1.98 Å | 0.00
- 2: C2-C3-B4-O5 -29°; C3-B4-O5-H14 4°; C3-B4-O6-H15 179°; C8-C9-C10-C11 -34°; hydrogen bond O5-H···O1 1.98 Å | 0.00
- 3: C2-C3-B4-O5 -35°; C3-B4-O5-H14 5°; C3-B4-O6-H15 -1°; C8-C9-C10-C11 98°; hydrogen bond O5-H···O1 1.99 Å | 5.27
- 4: C2-C3-B4-O5 -109°; C3-B4-O5-H14 177°; C3-B4-O6-H15 -177°; C8-C9-C10-C11 81° | 8.12
- 5: C2-C3-B4-O5 74°; C3-B4-O5-H14 -177°; C3-B4-O6-H15 176°; C8-C9-C10-C11 81° | 8.13